Conformers, computed (isolated molecules, atoms numbered as in the SMILES, hydrogens last, ±0.4 kJ/mol)

**CC(=O)OCOC(=O)CC#N**

{"conformer": "1", "shape": "C1-C2-O4-C5 180°; C2-O4-C5-O6 -82°; O4-C5-O6-C7 -82°; C5-O6-C7-O8 -2°; O6-C7-C9-C10 178°", "delta_e_kj_per_mol": 0.0}
{"conformer": "2", "shape": "C1-C2-O4-C5 -174°; C2-O4-C5-O6 82°; O4-C5-O6-C7 82°; C5-O6-C7-O8 11°; O6-C7-C9-C10 68°", "delta_e_kj_per_mol": 0.3}
{"conformer": "3", "shape": "C1-C2-O4-C5 -180°; C2-O4-C5-O6 -83°; O4-C5-O6-C7 -81°; C5-O6-C7-O8 1°; O6-C7-C9-C10 56°", "delta_e_kj_per_mol": 1.5}
{"conformer": "4", "shape": "C1-C2-O4-C5 180°; C2-O4-C5-O6 -80°; O4-C5-O6-C7 176°; C5-O6-C7-O8 4°; O6-C7-C9-C10 -173°", "delta_e_kj_per_mol": 3.3}
{"conformer": "5", "shape": "C1-C2-O4-C5 177°; C2-O4-C5-O6 -177°; O4-C5-O6-C7 79°; C5-O6-C7-O8 3°; O6-C7-C9-C10 -180°", "delta_e_kj_per_mol": 4.5}

**C#C/C=C/[C@H](OC=C)c1ccc(N)cc1**

{"conformer": "1", "shape": "C3-C4-C5-O6 130°; C4-C5-O6-C7 161°; C5-O6-C7-C8 3°; C4-C5-C9-C10 -95°; C11-C12-N13-H25 -156°", "delta_e_kj_per_mol": 0.0}
{"conformer": "2", "shape": "C3-C4-C5-O6 1°; C4-C5-O6-C7 164°; C5-O6-C7-C8 3°; C4-C5-C9-C10 -97°; C11-C12-N13-H25 157°", "delta_e_kj_per_mol": 0.5}
{"conformer": "3", "shape": "C3-C4-C5-O6 -123°; C4-C5-O6-C7 165°; C5-O6-C7-C8 3°; C4-C5-C9-C10 -93°; C11-C12-N13-H25 -26°", "delta_e_kj_per_mol": 2.0}
{"conformer": "4", "shape": "C3-C4-C5-O6 7°; C4-C5-O6-C7 81°; C5-O6-C7-C8 -7°; C4-C5-C9-C10 -131°; C11-C12-N13-H25 -156°", "delta_e_kj_per_mol": 2.8}
{"conformer": "5", "shape": "C3-C4-C5-O6 -133°; C4-C5-O6-C7 76°; C5-O6-C7-C8 0°; C4-C5-C9-C10 -103°; C11-C12-N13-H25 -156°", "delta_e_kj_per_mol": 5.3}